# Isomers (calculated, gas phase, 298.15 K, ±0.01 eV)

## C10H17NO3S

isomer	ΔH relative to the lowest isomer listed (eV)
C=C[C@H]1CC[C@H](S(=O)(=O)CC)[C@@H]1C(N)=O	0.152
C=C[C@H]1CC[C@H](S(=O)(=O)CC)[C@H]1C(N)=O	0.094
C=C[C@H]1CC[C@@H](S(=O)(=O)CC)[C@H]1C(N)=O	0.204
C=C[C@H]1CC[C@@H](S(=O)(=O)CC)[C@@H]1C(N)=O	0.000

## C7H9NO2

isomer	ΔH relative to the lowest isomer listed (eV)
CC#C[C@H]1O[C@@H]1NC(C)=O	0.078
CC#C[C@H]1O[C@H]1NC(C)=O	0.000

## C10H10F2

isomer	ΔH relative to the lowest isomer listed (eV)
Fc1ccc([C@H]2CC[C@@H]2F)cc1	0.000
Fc1ccc([C@H]2CC[C@H]2F)cc1	0.114